Dissociation curves (computed, isolated molecules, molecules kept rigid in the shapes that they have in contact, zero with the same shapes far apart, ±0.1 kcal/mol)

N#C[C@@H](Br)CO and C#N, C···C:

| distance (Å) | energy (kcal/mol) |
| --- | --- |
| 2.79 | -2.4 |
| 2.99 | -4.3 |
| 3.19 | -4.7 |
| 3.39 | -4.5 |
| 3.59 | -4.0 |
| 3.89 | -3.2 |
| 4.19 | -2.5 |
| 4.69 | -1.6 |
| 5.19 | -1.1 |
| 6.19 | -0.6 |
| 7.19 | -0.3 |
| 9.19 | -0.1 |

CSC and C[N+](=O)[O-], S···N:

| distance (Å) | energy (kcal/mol) |
| --- | --- |
| 3.02 | -2.9 |
| 3.22 | -5.3 |
| 3.42 | -5.8 |
| 3.62 | -5.5 |
| 3.82 | -4.9 |
| 4.12 | -3.8 |
| 4.42 | -2.9 |
| 4.92 | -1.8 |
| 5.42 | -1.2 |
| 6.42 | -0.5 |
| 7.42 | -0.3 |
| 9.42 | -0.1 |